# Conformers (computed, gas phase, atoms numbered as in the SMILES, hydrogens last, machine-learned potential, ±0.4 kJ/mol)

## CC(=O)O[C@H]1COC1=O

{"conformer": "1", "shape": "C1-C2-O4-C5 178°; C2-O4-C5-C6 76°", "delta_e_kj_per_mol": 0.0}
{"conformer": "2", "shape": "C1-C2-O4-C5 -176°; C2-O4-C5-C6 -60°", "delta_e_kj_per_mol": 2.3}
{"conformer": "3", "shape": "C1-C2-O4-C5 -1°; C2-O4-C5-C6 -177°", "delta_e_kj_per_mol": 27.5}

## COC(=O)[C@H]1COC1=O

{"conformer": "1", "shape": "C1-O2-C3-O4 -3°; O2-C3-C5-C6 175°", "delta_e_kj_per_mol": 0.0}
{"conformer": "2", "shape": "C1-O2-C3-O4 2°; O2-C3-C5-C6 -40°", "delta_e_kj_per_mol": 4.3}

## COc1ccc([C@H]2COC2=O)cc1

{"conformer": "1", "shape": "C1-O2-C3-C4 -179°; C5-C6-C7-C8 -50°", "delta_e_kj_per_mol": 0.0}
{"conformer": "2", "shape": "C1-O2-C3-C4 179°; C5-C6-C7-C8 123°", "delta_e_kj_per_mol": 0.2}